**Computed conformers (isolated molecules, atoms numbered as in the SMILES, hydrogens last, ±0.4 kJ/mol)**

COC(=O)/N=C\C=C\F:

| conformer | shape | relative energy (kJ/mol) |
| --- | --- | --- |
| 1 | C1-O2-C3-O4 -1°; O2-C3-N5-C6 111°; N5-C6-C7-C8 -178° | 0.0 |
| 2 | C1-O2-C3-O4 0°; O2-C3-N5-C6 99°; N5-C6-C7-C8 38° | 10.1 |
| 3 | C1-O2-C3-O4 2°; O2-C3-N5-C6 -101°; N5-C6-C7-C8 37° | 14.8 |
| 4 | C1-O2-C3-O4 180°; O2-C3-N5-C6 126°; N5-C6-C7-C8 -178° | 16.5 |

COC(=O)/N=C/C=C/S:

| conformer | shape | relative energy (kJ/mol) |
| --- | --- | --- |
| 1 | C1-O2-C3-O4 1°; O2-C3-N5-C6 158°; N5-C6-C7-C8 179°; C7-C8-S9-H16 0° | 0.0 |
| 2 | C1-O2-C3-O4 0°; O2-C3-N5-C6 -179°; N5-C6-C7-C8 180°; C7-C8-S9-H16 -179° | 1.8 |
| 3 | C1-O2-C3-O4 0°; O2-C3-N5-C6 179°; N5-C6-C7-C8 0°; C7-C8-S9-H16 0° | 8.1 |
| 4 | C1-O2-C3-O4 0°; O2-C3-N5-C6 -179°; N5-C6-C7-C8 0°; C7-C8-S9-H16 179° | 8.9 |

COC(=O)/N=C/C=C\S:

| conformer | shape | relative energy (kJ/mol) |
| --- | --- | --- |
| 1 | C1-O2-C3-O4 -1°; O2-C3-N5-C6 -169°; N5-C6-C7-C8 0°; C7-C8-S9-H16 -1° | 0.0 |
| 2 | C1-O2-C3-O4 0°; O2-C3-N5-C6 180°; N5-C6-C7-C8 180°; C7-C8-S9-H16 179° | 13.6 |
| 3 | C1-O2-C3-O4 0°; O2-C3-N5-C6 165°; N5-C6-C7-C8 180°; C7-C8-S9-H16 1° | 14.7 |
| 4 | C1-O2-C3-O4 180°; O2-C3-N5-C6 -180°; N5-C6-C7-C8 0°; C7-C8-S9-H16 0° | 19.4 |

COC(=O)/N=C\C=C/S:

| conformer | shape | relative energy (kJ/mol) |
| --- | --- | --- |
| 1 | C1-O2-C3-O4 -1°; O2-C3-N5-C6 106°; N5-C6-C7-C8 -176°; C7-C8-S9-H16 -175° | 0.0 |
| 2 | C1-O2-C3-O4 1°; O2-C3-N5-C6 -105°; N5-C6-C7-C8 175°; C7-C8-S9-H16 -2° | 3.0 |
| 3 | C1-O2-C3-O4 1°; O2-C3-N5-C6 81°; N5-C6-C7-C8 62°; C7-C8-S9-H16 -15° | 13.4 |
| 4 | C1-O2-C3-O4 -179°; O2-C3-N5-C6 121°; N5-C6-C7-C8 -176°; C7-C8-S9-H16 -176° | 15.9 |

COC(=O)/N=C\C=C\S:

| conformer | shape | relative energy (kJ/mol) |
| --- | --- | --- |
| 1 | C1-O2-C3-O4 0°; O2-C3-N5-C6 115°; N5-C6-C7-C8 -178°; C7-C8-S9-H16 1° | 0.0 |
| 2 | C1-O2-C3-O4 0°; O2-C3-N5-C6 -120°; N5-C6-C7-C8 179°; C7-C8-S9-H16 -1° | 0.1 |
| 3 | C1-O2-C3-O4 -1°; O2-C3-N5-C6 111°; N5-C6-C7-C8 -178°; C7-C8-S9-H16 -180° | 1.9 |

COC(=O)/N=C/C=C/S(C)(=O)=O:

| conformer | shape | relative energy (kJ/mol) |
| --- | --- | --- |
| 1 | C1-O2-C3-O4 -2°; O2-C3-N5-C6 -147°; N5-C6-C7-C8 180°; C7-C8-S9-C10 115° | 0.0 |
| 2 | C1-O2-C3-O4 -1°; O2-C3-N5-C6 -151°; N5-C6-C7-C8 -178°; C7-C8-S9-C10 -113° | 0.6 |
| 3 | C1-O2-C3-O4 1°; O2-C3-N5-C6 163°; N5-C6-C7-C8 180°; C7-C8-S9-C10 115° | 0.8 |
| 4 | C1-O2-C3-O4 0°; O2-C3-N5-C6 -179°; N5-C6-C7-C8 8°; C7-C8-S9-C10 118° | 6.4 |